Computed tautomeric equilibria (isolated molecules, 298.15 K, from a machine-learned potential, ±3 kJ/mol)

tautomer A	tautomer B	ΔH (A to B) (kJ/mol)	ΔG (A to B) (kJ/mol)
Nc1ccc2ccc(C(F)(F)F)cc2n1	N=c1ccc2ccc(C(F)(F)F)cc2[nH]1	41.2	40.9
Nc1ccc2ccc(C(F)(F)F)nc2c1	N=c1ccc2ccc(C(F)(F)F)[nH]c-2c1	111.4	110.4
Nc1ccc2ccc(C3CC3)cc2n1	N=c1ccc2ccc(C3CC3)cc2[nH]1	37.1	36.8
Nc1ccc2ccc(C3CC3)nc2c1	N=c1ccc2ccc(C3CC3)[nH]c-2c1	111.1	110.4